Relaxed molecules: calculated positions (Å); atoms in the order of the SMILES, hydrogens last

## C=C[C@@H](S/C=C/F)C1CC1

atom x y z
C1 -1.255 -0.330 2.123
C2 -1.118 -0.727 0.859
C3 -0.223 -0.056 -0.129
S4 1.167 -1.156 -0.596
C5 1.901 -1.428 0.970
C6 3.178 -1.113 1.157
F7 3.806 -1.413 2.304
C8 -0.942 0.296 -1.404
C9 -0.389 1.385 -2.275
C10 -1.649 1.620 -1.486
H11 -1.918 -0.844 2.806
H12 -0.710 0.524 2.504
H13 -1.662 -1.591 0.493
H14 0.207 0.847 0.309
H15 1.330 -1.907 1.753
H16 3.819 -0.628 0.437
H17 -1.413 -0.540 -1.903
H18 0.515 1.870 -1.935
H19 -0.471 1.271 -3.345
H20 -2.585 1.661 -2.020
H21 -1.588 2.263 -0.621

Bonds of each atom but hydrogen, with their lengths:
C1: C2 1.332, H11 1.082, H12 1.082
C2: C1 1.332, C3 1.492, H13 1.085
C3: C2 1.492, S4 1.833, C8 1.505, H14 1.092
S4: C3 1.833, C5 1.751
C5: S4 1.751, C6 1.329, H15 1.081
C6: C5 1.329, F7 1.342, H16 1.079
F7: C6 1.342
C8: C3 1.505, C9 1.500, C10 1.503, H17 1.082
C9: C8 1.500, C10 1.505, H18 1.081, H19 1.079
C10: C8 1.503, C9 1.505, H20 1.078, H21 1.080

Angles: C1–C2–C3 124°, C2–C3–S4 111°, C2–C3–C8 112°, S4–C3–C8 107°, C3–S4–C5 101°, S4–C5–C6 119°, C5–C6–F7 121°, C3–C8–C9 119°, C3–C8–C10 118°, C9–C8–C10 60°, C8–C9–C10 60°, C8–C10–C9 60°

C3 [C@@H]: H14, S4, C8 clockwise seen from C2
C5=C6 E: S4 and F7 on opposite sides

## C=C(/C=C\[Si](C)(C)C)c1ccc([N+](=O)[O-])cc1

atom x y z
C1 1.038 1.211 1.554
C2 0.986 0.035 0.909
C3 0.219 -1.100 1.465
C4 -1.093 -1.085 1.751
Si5 -2.385 0.221 1.367
C6 -2.103 0.984 -0.315
C7 -4.012 -0.696 1.351
C8 -2.461 1.551 2.679
C9 1.700 -0.190 -0.368
C10 2.881 0.495 -0.677
C11 3.526 0.295 -1.886
C12 2.981 -0.610 -2.787
N13 3.662 -0.831 -4.068
O14 4.679 -0.190 -4.287
O15 3.170 -1.643 -4.837
C16 1.822 -1.316 -2.512
C17 1.189 -1.102 -1.297
H18 0.544 1.334 2.505
H19 1.569 2.060 1.145
H20 0.796 -2.007 1.628
H21 -1.478 -2.005 2.187
H22 -1.181 1.561 -0.359
H23 -2.056 0.215 -1.087
H24 -2.931 1.651 -0.561
H25 -4.842 -0.024 1.131
H26 -4.012 -1.483 0.596
H27 -4.211 -1.164 2.317
H28 -2.507 1.120 3.680
H29 -1.596 2.212 2.635
H30 -3.355 2.163 2.540
H31 3.310 1.174 0.047
H32 4.438 0.812 -2.137
H33 1.435 -2.011 -3.240
H34 0.280 -1.639 -1.066

Bonds of each atom but hydrogen, with their lengths:
C1: C2 1.342, H18 1.079, H19 1.082
C2: C1 1.342, C3 1.478, C9 1.480
C3: C2 1.478, C4 1.343, H20 1.087
C4: C3 1.343, Si5 1.877, H21 1.088
Si5: C4 1.877, C6 1.868, C7 1.868, C8 1.870
C6: Si5 1.868, H22 1.089, H23 1.091, H24 1.091
C7: Si5 1.868, H25 1.090, H26 1.091, H27 1.092
C8: Si5 1.870, H28 1.091, H29 1.090, H30 1.092
C9: C2 1.480, C10 1.400, C17 1.399
C10: C9 1.400, C11 1.385, H31 1.081
C11: C10 1.385, C12 1.388, H32 1.078
C12: C11 1.388, N13 1.468, C16 1.385
N13: C12 1.468, O14 1.222, O15 1.222
O14: N13 1.222
O15: N13 1.222
C16: C12 1.385, C17 1.387, H33 1.078
C17: C9 1.399, C16 1.387, H34 1.081

Angles: C1–C2–C3 121°, C1–C2–C9 122°, C3–C2–C9 117°, C2–C3–C4 125°, C3–C4–Si5 130°, C4–Si5–C6 111°, C4–Si5–C7 105°, C4–Si5–C8 112°, C6–Si5–C7 109°, C6–Si5–C8 110°, C7–Si5–C8 109°, C2–C9–C10 122°, C2–C9–C17 120°, C10–C9–C17 119°, C9–C10–C11 121°, C10–C11–C12 119°, C11–C12–N13 119°, C11–C12–C16 122°, N13–C12–C16 119°, C12–N13–O14 118°, C12–N13–O15 118°, O14–N13–O15 125°, C12–C16–C17 119°, C9–C17–C16 121°

C3=C4 Z: C2 and Si5 on the same side

## COCOCOCc1ccc(Cl)cc1

atom x y z
C1 -2.946 -0.571 3.397
O2 -1.679 -1.203 3.323
C3 -1.431 -1.756 2.070
O4 -1.290 -0.781 1.061
C5 -0.103 -0.034 1.188
O6 1.035 -0.781 0.866
C7 1.088 -1.164 -0.504
C8 1.255 0.013 -1.429
C9 2.331 0.886 -1.260
C10 2.499 1.976 -2.102
C11 1.581 2.190 -3.125
Cl12 1.790 3.546 -4.180
C13 0.503 1.339 -3.310
C14 0.346 0.254 -2.453
H15 -3.010 0.270 2.708
H16 -3.064 -0.219 4.416
H17 -3.744 -1.283 3.165
H18 -0.515 -2.337 2.171
H19 -2.263 -2.384 1.744
H20 -0.224 0.816 0.517
H21 0.040 0.294 2.215
H22 0.191 -1.725 -0.775
H23 1.946 -1.829 -0.575
H24 3.035 0.713 -0.459
H25 3.331 2.654 -1.977
H26 -0.202 1.528 -4.107
H27 -0.500 -0.408 -2.581

Bonds of each atom but hydrogen, with their lengths:
C1: O2 1.418, H15 1.089, H16 1.085, H17 1.094
O2: C1 1.418, C3 1.392
C3: O2 1.392, O4 1.410, H18 1.089, H19 1.092
O4: C3 1.410, C5 1.408
C5: O4 1.408, O6 1.399, H20 1.090, H21 1.088
O6: C5 1.399, C7 1.424
C7: O6 1.424, C8 1.506, H22 1.092, H23 1.088
C8: C7 1.506, C9 1.396, C14 1.390
C9: C8 1.396, C10 1.388, H24 1.080
C10: C9 1.388, C11 1.391, H25 1.081
C11: C10 1.391, Cl12 1.731, C13 1.386
Cl12: C11 1.731
C13: C11 1.386, C14 1.392, H26 1.081
C14: C8 1.390, C13 1.392, H27 1.082

Angles: C1–O2–C3 113°, O2–C3–O4 113°, C3–O4–C5 113°, O4–C5–O6 112°, C5–O6–C7 113°, O6–C7–C8 113°, C7–C8–C9 120°, C7–C8–C14 121°, C9–C8–C14 119°, C8–C9–C10 121°, C9–C10–C11 119°, C10–C11–Cl12 119°, C10–C11–C13 121°, Cl12–C11–C13 120°, C11–C13–C14 119°, C8–C14–C13 121°

## C1=N[C@@H]1c1ccncc1

atom x y z
C1 -0.107 0.461 -2.658
N2 0.014 -0.785 -2.643
C3 0.758 0.047 -1.568
C4 0.267 -0.037 -0.177
C5 -1.040 -0.407 0.128
C6 -1.431 -0.457 1.459
N7 -0.629 -0.163 2.486
C8 0.624 0.188 2.183
C9 1.115 0.262 0.886
H10 -0.635 1.232 -3.197
H11 1.830 0.105 -1.693
H12 -1.740 -0.667 -0.653
H13 -2.440 -0.749 1.716
H14 1.268 0.422 3.021
H15 2.143 0.548 0.711

Bonds of each atom but hydrogen, with their lengths:
C1: N2 1.252, C3 1.452, H10 1.079
N2: C1 1.252, C3 1.550
C3: C1 1.452, N2 1.550, C4 1.478, H11 1.081
C4: C3 1.478, C5 1.392, C9 1.392
C5: C4 1.392, C6 1.388, H12 1.081
C6: C5 1.388, N7 1.336, H13 1.081
N7: C6 1.336, C8 1.336
C8: N7 1.336, C9 1.389, H14 1.082
C9: C4 1.392, C8 1.389, H15 1.081

Angles: N2–C1–C3 69°, C1–N2–C3 61°, C1–C3–N2 49°, C1–C3–C4 122°, N2–C3–C4 118°, C3–C4–C5 122°, C3–C4–C9 120°, C5–C4–C9 117°, C4–C5–C6 119°, C5–C6–N7 124°, C6–N7–C8 117°, N7–C8–C9 124°, C4–C9–C8 119°